## Electron affinities of radicals, calculated (gas phase, 298.15 K, ±0.5 kcal/mol)

| radical | anion | electron affinity (kcal/mol) |
| --- | --- | --- |
| CC(C[NH])c1ccccc1 | CC(C[NH-])c1ccccc1 | 22.3 |
| CC([NH])c1ccccc1 | CC([NH-])c1ccccc1 | 26.0 |
| CC(C)(C)[C](C(N)=O)c1ccccc1 | CC(C)(C)[C-](C(N)=O)c1ccccc1 | 40.4 |
| CC([CH]C(=O)O)c1ccccc1 | CC([CH-]C(=O)O)c1ccccc1 | 44.4 |
| CC(CC[O])c1ccccc1 | CC(CC[O-])c1ccccc1 | 47.8 |
| CC(C)(C)[C](C=O)c1ccccc1 | CC(C)(C)[C-](C=O)c1ccccc1 | 47.8 |
| CC(C[O])c1ccccc1 | CC(C[O-])c1ccccc1 | 48.5 |
| CC(C)(C)C(C([NH])=O)c1ccccc1 | CC(C)(C)C(C([NH-])=O)c1ccccc1 | 71.8 |
| CC(CC([O])=O)c1ccccc1 | CC(CC(=O)[O-])c1ccccc1 | 80.9 |